**Bond dissociation enthalpy by substituent (calculated, isolated molecules, 298.15 K, from a machine-learned potential, ±2 kJ/mol)**

substituent  molecule                        product                                 bond dissociation enthalpy (kJ/mol)
H            CC(=O)Oc1nc2ccccc2[nH]1         CC(=O)Oc1nc2c[c]ccc2[nH]1 + [H]         473.1
methyl       CC(=O)Oc1nc2ccc(C)cc2[nH]1      CC(=O)Oc1nc2c[c]c(C)cc2[nH]1 + [H]      472.3
cyclopropyl  CC(=O)Oc1nc2ccc(C3CC3)cc2[nH]1  CC(=O)Oc1nc2c[c]c(C3CC3)cc2[nH]1 + [H]  470.3
bromo        CC(=O)Oc1nc2ccc(Br)cc2[nH]1     CC(=O)Oc1nc2c[c]c(Br)cc2[nH]1 + [H]     478.2
methoxy      COc1ccc2nc(OC(C)=O)[nH]c2c1     COc1[c]cc2nc(OC(C)=O)[nH]c2c1 + [H]     473.4

substituent    molecule                        product                                 bond dissociation enthalpy (kJ/mol)
dimethylamino  CN(C)c1cc2cccc(C(N)=O)c2[nH]1   CN(C)c1cc2c[c]cc(C(N)=O)c2[nH]1 + [H]   472.8
ethyl          CCc1cc2cccc(C(N)=O)c2[nH]1      CCc1cc2c[c]cc(C(N)=O)c2[nH]1 + [H]      473.6
mercapto       NC(=O)c1cccc2cc(S)[nH]c12       NC(=O)c1c[c]cc2cc(S)[nH]c12 + [H]       474.2
acetyl         CC(=O)c1cc2cccc(C(N)=O)c2[nH]1  CC(=O)c1cc2c[c]cc(C(N)=O)c2[nH]1 + [H]  474.5
ethynyl        C#Cc1cc2cccc(C(N)=O)c2[nH]1     C#Cc1cc2c[c]cc(C(N)=O)c2[nH]1 + [H]     474.3